Calculated electron affinities of radicals (gas phase, 298.15 K, from a machine-learned potential, ±1.9 kJ/mol):

radical: anion, electron affinity (kJ/mol)
[CH2]C(=O)CC=NCO: [CH2-]C(=O)CC=NCO, 252
CC(=O)[CH]C=NCO: CC(=O)[CH-]C=NCO, 251
CC(=O)CC=NC[O]: CC(=O)CC=NC[O-], 247
[CH2]C(=O)CC=NC[N+](=O)[O-]: [CH2-]C(=O)CC=NC[N+](=O)[O-], 236
CC(=O)[CH]C=NC[N+](=O)[O-]: CC(=O)[CH-]C=NC[N+](=O)[O-], 284